## Calculated enthalpies of homolysis of C#CC(N)C(=O)OCO (isolated molecules, 298.15 K, some bonds left out, ±2 kJ/mol)

| bond | radicals formed | enthalpy of homolysis (kJ/mol) |
| --- | --- | --- |
| C-H | [C]#CC(N)C(=O)OCO + hydrogen atom, [H] | 558 |
| O-H | C#CC(N)C(=O)OC[O] + hydrogen atom, [H] | 450 |
| N-H | C#CC([NH])C(=O)OCO + hydrogen atom, [H] | 432 |
| C-O | C#CC(N)C(=O)O[CH2] + hydroxyl radical, [OH] | 422 |
| C-C | [C]#C + N[CH]C(=O)OCO | 421 |
| C-O | C#CC(N)[C]=O + [O]CO | 413 |
| C-H | C#CC(N)C(=O)O[CH]O + hydrogen atom, [H] | 412 |
| C-C | C#C[CH]N + O=[C]OCO | 306 |
| C-H | C#C[C](N)C(=O)OCO + hydrogen atom, [H] | 297 |
| C-N | C#C[CH]C(=O)OCO + amino radical, [NH2] | 294 |